**Conformers, computed (gas phase, atoms numbered as in the SMILES, hydrogens last, machine-learned potential, ±0.1 kcal/mol)**

**CC(=O)N[C@H](C#N)Cc1ccc([N+](=O)[O-])cc1**

conformer: shape | energy above the lowest (kcal/mol)
1: C1-C2-N4-C5 -177°; C2-N4-C5-C6 -161°; N4-C5-C8-C9 54°; C5-C8-C9-C10 84°; C11-C12-N13-O14 180° | 0.00
2: C1-C2-N4-C5 -177°; C2-N4-C5-C6 -162°; N4-C5-C8-C9 54°; C5-C8-C9-C10 -94°; C11-C12-N13-O14 -178° | 0.06
3: C1-C2-N4-C5 -175°; C2-N4-C5-C6 -162°; N4-C5-C8-C9 54°; C5-C8-C9-C10 85°; C11-C12-N13-O14 2° | 0.09
4: C1-C2-N4-C5 -179°; C2-N4-C5-C6 -157°; N4-C5-C8-C9 -169°; C5-C8-C9-C10 -96°; C11-C12-N13-O14 -1° | 0.36
5: C1-C2-N4-C5 -179°; C2-N4-C5-C6 -134°; N4-C5-C8-C9 -58°; C5-C8-C9-C10 99°; C11-C12-N13-O14 -1° | 1.16

**N#Cc1ccc(C[C@H](Br)c2ccc(N)cc2)cc1**

1: C5-C6-C7-C8 87°; C6-C7-C8-Br9 -174°; C7-C8-C10-C11 -111°; C12-C13-N14-H26 -25° | 0.00
2: C5-C6-C7-C8 -88°; C6-C7-C8-Br9 -173°; C7-C8-C10-C11 -114°; C12-C13-N14-H26 -25° | 0.01
3: C5-C6-C7-C8 88°; C6-C7-C8-Br9 69°; C7-C8-C10-C11 80°; C12-C13-N14-H26 157° | 1.02
4: C5-C6-C7-C8 -79°; C6-C7-C8-Br9 -66°; C7-C8-C10-C11 50°; C12-C13-N14-H26 157° | 1.13

**CC=C(C1CC1)C1CC1**

1: C2-C3-C4-C5 -46°; C2-C3-C7-C8 -95° | 0.00
2: C2-C3-C4-C5 141°; C2-C3-C7-C8 -90° | 0.39
3: C2-C3-C4-C5 41°; C2-C3-C7-C8 -101° | 2.59

**C=C[C@H]1CCN(OC(C)=O)C1**

1: C1-C2-C3-C4 123°; C5-N6-O7-C8 -83°; N6-O7-C8-C9 -176° | 0.00
2: C1-C2-C3-C4 123°; C5-N6-O7-C8 -87°; N6-O7-C8-C9 -177° | 0.17
3: C1-C2-C3-C4 119°; C5-N6-O7-C8 85°; N6-O7-C8-C9 177° | 0.22
4: C1-C2-C3-C4 125°; C5-N6-O7-C8 125°; N6-O7-C8-C9 180° | 1.05
5: C1-C2-C3-C4 123°; C5-N6-O7-C8 -124°; N6-O7-C8-C9 0° | 1.50

**C=C[C@H](OC/C=C\C)C(N)=O**

1: C1-C2-C3-O4 -3°; C2-C3-O4-C5 160°; C3-O4-C5-C6 -71°; O4-C5-C6-C7 114°; C2-C3-C9-N10 102° | 0.00
2: C1-C2-C3-O4 -127°; C2-C3-O4-C5 71°; C3-O4-C5-C6 70°; O4-C5-C6-C7 -122°; C2-C3-C9-N10 116° | 0.43
3: C1-C2-C3-O4 -3°; C2-C3-O4-C5 159°; C3-O4-C5-C6 173°; O4-C5-C6-C7 -124°; C2-C3-C9-N10 105° | 0.50
4: C1-C2-C3-O4 5°; C2-C3-O4-C5 86°; C3-O4-C5-C6 -171°; O4-C5-C6-C7 -119°; C2-C3-C9-N10 121° | 0.85
5: C1-C2-C3-O4 -5°; C2-C3-O4-C5 134°; C3-O4-C5-C6 67°; O4-C5-C6-C7 -112°; C2-C3-C9-N10 107° | 1.01

**ClC/C=N\CC1CCC1**

1: Cl1-C2-C3-N4 123°; C3-N4-C5-C6 -104°; N4-C5-C6-C7 75° | 0.00
2: Cl1-C2-C3-N4 -99°; C3-N4-C5-C6 -104°; N4-C5-C6-C7 -50° | 0.46
3: Cl1-C2-C3-N4 121°; C3-N4-C5-C6 -86°; N4-C5-C6-C7 -169° | 0.55